Distorted molecules: calculated positions (Å), relaxed positions (Å), forces (eV/Å, ±0.009) and work on the way back, half of force times distance (eV); atoms in the order of the SMILES, hydrogens last

# CCC[C@H](CN)C(=O)O

22
positions, relaxed positions, forces, work
C -2.465 -0.616 1.947 -2.421 -0.626 1.956 3.729 -0.870 0.660 0.089
C -1.635 0.010 0.849 -1.621 0.033 0.842 0.476 0.899 -0.683 0.016
C -0.118 -0.300 0.967 -0.135 -0.281 0.955 -0.890 1.636 0.957 0.017
C 0.727 0.387 -0.087 0.719 0.378 -0.122 -0.301 -1.187 -0.814 0.021
C 0.528 -0.310 -1.467 0.551 -0.307 -1.480 1.126 -0.084 0.390 0.010
N 1.143 0.515 -2.515 1.157 0.501 -2.549 1.338 -2.830 -1.045 0.047
C 2.186 0.463 0.331 2.188 0.448 0.307 1.343 -0.401 -0.256 0.007
O 2.552 0.265 1.463 2.551 0.281 1.440 -0.099 0.303 -0.530 0.009
O 3.098 0.719 -0.673 3.062 0.739 -0.664 -0.847 -0.251 1.730 0.021
H -2.043 -0.300 2.919 -2.076 -0.286 2.932 -0.496 -0.078 -0.302 0.006
H -3.460 -0.429 1.884 -3.484 -0.398 1.875 -2.870 0.764 -0.152 0.047
H -2.313 -1.692 1.893 -2.307 -1.710 1.925 -0.139 -0.165 0.123 0.003
H -1.754 1.119 0.859 -1.760 1.116 0.882 0.030 -0.659 -0.022 0.001
H -1.997 -0.331 -0.133 -2.014 -0.294 -0.124 0.008 0.114 0.231 0.003
H 0.234 0.033 1.960 0.233 0.043 1.927 -0.171 -0.217 -0.428 0.006
H 0.029 -1.342 0.921 0.019 -1.364 0.920 0.269 -1.445 -0.029 0.015
H 0.384 1.389 -0.211 0.395 1.421 -0.235 -0.290 1.021 -0.033 0.015
H 1.085 -1.266 -1.476 1.063 -1.271 -1.461 -0.375 0.330 0.162 0.005
H -0.518 -0.525 -1.651 -0.508 -0.503 -1.656 -0.195 0.039 0.092 -0.001
H 1.213 -0.033 -3.408 1.229 -0.027 -3.407 -0.021 0.761 1.263 0.003
H 0.600 1.282 -2.720 0.584 1.313 -2.744 -1.455 2.112 -0.444 0.050
H 2.572 0.745 -1.483 2.576 0.797 -1.519 -0.171 0.207 -0.869 0.021

Sum of the work: 0.409 eV. Energy above the relaxed shape: 0.398 eV

# N#CC/C=C(/O)CC(=O)O

17
positions, relaxed positions, forces, work
N 0.480 1.876 2.550 0.480 1.876 2.550 0.039 0.002 0.013 0.000
C -0.450 1.444 2.017 -0.450 1.444 2.017 -0.154 0.024 -0.030 0.000
C -1.602 0.861 1.319 -1.602 0.861 1.319 -1.910 1.280 0.601 0.000
C -1.446 0.870 -0.182 -1.446 0.870 -0.182 -0.093 0.093 0.046 0.000
C -0.612 0.079 -0.859 -0.612 0.079 -0.859 0.052 -0.047 -0.008 0.000
O -0.608 0.112 -2.215 -0.608 0.112 -2.215 -0.008 -0.002 -0.003 0.000
C 0.294 -0.934 -0.211 0.294 -0.934 -0.211 -0.019 -0.003 -0.001 0.000
C 1.688 -0.939 -0.783 1.688 -0.939 -0.783 0.014 0.016 -0.053 0.000
O 1.967 -0.677 -1.930 1.967 -0.677 -1.930 -0.008 -0.011 0.051 0.000
O 2.600 -1.315 0.116 2.600 -1.315 0.116 -0.018 -0.005 0.003 0.000
H -1.750 -0.146 1.710 -1.750 -0.146 1.710 -0.081 0.043 0.026 0.000
H -2.574 1.490 1.626 -2.485 1.432 1.598 2.172 -1.403 -0.651 0.146
H -2.053 1.562 -0.748 -2.053 1.562 -0.748 0.005 -0.007 -0.015 0.000
H 0.270 -0.169 -2.517 0.270 -0.169 -2.517 -0.005 0.008 0.015 0.000
H 0.359 -0.793 0.863 0.359 -0.793 0.863 -0.001 -0.004 0.011 0.000
H -0.104 -1.938 -0.392 -0.104 -1.938 -0.392 0.002 0.010 0.003 0.000
H 3.454 -1.327 -0.336 3.454 -1.327 -0.336 0.014 0.006 -0.008 0.000

Sum of the work: 0.146 eV. Energy above the relaxed shape: 0.162 eV